Proton affinities (calculated, isolated molecules, 298.15 K, from a machine-learned potential, ±2 kJ/mol):

COCC(C)CN

| ion formed | atom | proton affinity (kJ/mol) |
| --- | --- | --- |
| COCC(C)C[NH3+] | N | 970.7 |

CP(C)c1nsc2ncncc12

| ion formed | atom | proton affinity (kJ/mol) |
| --- | --- | --- |
| C[PH+](C)c1nsc2ncncc12 | P | 915.1 |
| CP(C)c1nsc2nc[nH+]cc12 | N | 905.6 |
| CP(C)c1[nH+]sc2ncncc12 | N | 885.9 |
| CP(C)c1nsc2[nH+]cncc12 | N | 884.8 |

CN(C)c1cccc(C(=O)NCC(N)=O)c1

| ion formed | atom | proton affinity (kJ/mol) |
| --- | --- | --- |
| CN(C)c1cccc(C(=[OH+])NCC(N)=O)c1 | O | 939.4 |
| C[NH+](C)c1cccc(C(=O)NCC(N)=O)c1 | N | 937.7 |

O=C(OCS)c1ccccc1

| ion formed | atom | proton affinity (kJ/mol) |
| --- | --- | --- |
| [OH+]=C(OCS)c1ccccc1 | O | 841.5 |
| O=C([OH+]CS)c1ccccc1 | O | 760.4 |
| O=C(OC[SH2+])c1ccccc1 | S | 760.3 |

CC(C)(CS(N)(=O)=O)c1cccc2cc(C(=O)O)ccc12

| ion formed | atom | proton affinity (kJ/mol) |
| --- | --- | --- |
| CC(C)(CS(N)(=O)=O)c1cccc2cc(C(O)=[OH+])ccc12 | O | 853.6 |
| CC(C)(CS(N)(=O)=[OH+])c1cccc2cc(C(=O)O)ccc12 | O | 838.7 |

CSc1cccc(CCC(C)C)c1

| ion formed | atom | proton affinity (kJ/mol) |
| --- | --- | --- |
| C[SH+]c1cccc(CCC(C)C)c1 | S | 853.2 |

CC(C)CNc1cccc(C#N)c1

| ion formed | atom | proton affinity (kJ/mol) |
| --- | --- | --- |
| CC(C)C[NH2+]c1cccc(C#N)c1 | N | 891.1 |
| CC(C)CNc1cccc(C#[NH+])c1 | N | 839.3 |

CC(C)c1ccc2cc(C(=O)O)oc2c1

| ion formed | atom | proton affinity (kJ/mol) |
| --- | --- | --- |
| CC(C)c1ccc2cc(C(O)=[OH+])oc2c1 | O | 858.7 |

NC(=O)COC(=O)C(O)C(=O)O

| ion formed | atom | proton affinity (kJ/mol) |
| --- | --- | --- |
| NC(=[OH+])COC(=O)C(O)C(=O)O | O | 878.1 |

COC1CCNCN1

| ion formed | atom | proton affinity (kJ/mol) |
| --- | --- | --- |
| COC1CC[NH2+]CN1 | N | 951.3 |
| COC1CCNC[NH2+]1 | N | 944.2 |

COC(=O)C1CCCC(CN)C1

| ion formed | atom | proton affinity (kJ/mol) |
| --- | --- | --- |
| COC(=O)C1CCCC(C[NH3+])C1 | N | 943.5 |
| COC(=[OH+])C1CCCC(CN)C1 | O | 864.4 |